Isomers (calculated, gas phase, 298.15 K):

**C11H13ClFNO (±1 kJ/mol)**

{"isomer": "CO/C(CCF)=N\\Cc1ccc(Cl)cc1", "relative_enthalpy_kj_per_mol": 13}
{"isomer": "CO/C(CCF)=N/Cc1ccc(Cl)cc1", "relative_enthalpy_kj_per_mol": 0}

**C9H13FO2 (±2 kJ/mol)**

{"isomer": "C=C[C@@H](OC(=O)CCF)C(=C)C", "relative_enthalpy_kj_per_mol": 0}
{"isomer": "C=CC[C@@H](C=C)OC(=O)CCF", "relative_enthalpy_kj_per_mol": 7}

**C16H13N7O (±1.4 kJ/mol)**

{"isomer": "O[C@@H](c1ccc(/C=C/c2ccn[nH]2)[nH]1)c1cnnc2cnncc12", "relative_enthalpy_kj_per_mol": 5}
{"isomer": "O[C@@H](c1ccc(/C=C\\c2ccn[nH]2)[nH]1)c1cnnc2cnncc12", "relative_enthalpy_kj_per_mol": 0}

**C7H14FN (±0.8 kJ/mol)**

{"isomer": "CC[C@@H]1CCC[C@@H](F)N1", "relative_enthalpy_kj_per_mol": 0}
{"isomer": "CC[C@@H]1CCC[C@H](F)N1", "relative_enthalpy_kj_per_mol": 16}